Calculated bond dissociation enthalpies (gas phase, 298.15 K, some bonds left out, ±0.5 kcal/mol):

**C#CNC(N)=O**

bond,radicals formed,bond dissociation enthalpy (kcal/mol)
C-N,C#C[NH] + N[C]=O,78.6
N-H,C#C[N]C(N)=O + [H],92.7
C-N,C#CN[C]=O + [NH2],102.4
N-H,C#CNC([NH])=O + [H],112.2
C-H,[C]#CNC(N)=O + [H],120.0
C-N,[C]#C + [NH]C(N)=O,124.4

**C=C(C)COC(=O)O**

bond,radicals formed,bond dissociation enthalpy (kcal/mol)
C-O,[CH2]C(=C)C + [O]C(=O)O,76.3
C-H,C=C(C)[CH]OC(=O)O + [H],85.6
C-H,[CH2]C(=C)COC(=O)O + [H],89.3
C-C,C=[C]C + [CH2]OC(=O)O,98.4
C-O,C=C(C)C[O] + O=[C]O,101.6
C-C,C=[C]COC(=O)O + [CH3],101.7
O-H,C=C(C)COC([O])=O + [H],110.1
C-O,C=C(C)CO[C]=O + [OH],111.5
C-H,[CH]=C(C)COC(=O)O + [H],112.7

**C=CC(O)c1cccs1**

bond,radicals formed,bond dissociation enthalpy (kcal/mol)
C-O,C=C[CH]c1cccs1 + [OH],72.5
C-H,C=C[C](O)c1cccs1 + [H],74.6
C-C,[CH]=C + O[CH]c1cccs1,84.1
C-C,C=C[CH]O + [c]1cccs1,88.2
O-H,C=CC([O])c1cccs1 + [H],107.3
C-H,C=[C]C(O)c1cccs1 + [H],109.5
C-H,[CH]=CC(O)c1cccs1 + [H],111.9
C-H,C=CC(O)c1[c]ccs1 + [H],115.4
C-H,C=CC(O)c1c[c]cs1 + [H],115.5
C-H,C=CC(O)c1cc[c]s1 + [H],117.4

**NC1CCCC(F)O1**

bond,radicals formed,bond dissociation enthalpy (kcal/mol)
C-N,[NH2] + FC1CCC[CH]O1,91.6
C-H,N[C]1CCCC(F)O1 + [H],95.5
C-H,NC1CCC[C](F)O1 + [H],98.6
C-H,NC1C[CH]CC(F)O1 + [H],99.5
C-H,NC1[CH]CCC(F)O1 + [H],100.8
N-H,[NH]C1CCCC(F)O1 + [H],103.0
C-F,NC1CCC[CH]O1 + [F],118.3

**O=CC1CNC(=O)C1**

bond,radicals formed,bond dissociation enthalpy (kcal/mol)
C-C,[CH]=O + O=C1C[CH]CN1,80.5
C-H,O=C[C]1CNC(=O)C1 + [H],87.4
C-H,O=[C]C1CNC(=O)C1 + [H],90.1
C-H,O=CC1[CH]NC(=O)C1 + [H],92.9
C-H,O=CC1[CH]C(=O)NC1 + [H],96.0
N-H,O=CC1C[N]C(=O)C1 + [H],108.6

**N#Cc1nc(S)cs1**

bond,radicals formed,bond dissociation enthalpy (kcal/mol)
S-H,N#Cc1nc([S])cs1 + [H],82.1
C-S,N#Cc1n[c]cs1 + [SH],89.8
C-H,N#Cc1nc(S)[c]s1 + [H],119.7